# Computed conformers (gas phase, atoms numbered as in the SMILES, hydrogens last, ±0.1 kcal/mol)

## C#C[C@]1(C)CC[C@]2(O[C@@H](C)C(=O)[C@@]3(SC)C[C@H](N)C3)CCO[C@H]21

conformer: shape | energy above the lowest (kcal/mol)
- 1: C6-C7-O8-C9 -103°; C7-O8-C9-C10 61°; O8-C9-C11-O12 -88°; C9-C11-C13-S14 73°; C11-C13-S14-C15 70° | 0.00
- 2: C6-C7-O8-C9 -63°; C7-O8-C9-C10 162°; O8-C9-C11-O12 -49°; C9-C11-C13-S14 63°; C11-C13-S14-C15 66° | 1.47
- 3: C6-C7-O8-C9 -72°; C7-O8-C9-C10 125°; O8-C9-C11-O12 9°; C9-C11-C13-S14 -48°; C11-C13-S14-C15 -63° | 1.77
- 4: C6-C7-O8-C9 -75°; C7-O8-C9-C10 97°; O8-C9-C11-O12 -53°; C9-C11-C13-S14 -75°; C11-C13-S14-C15 -61° | 1.85
- 5: C6-C7-O8-C9 -72°; C7-O8-C9-C10 125°; O8-C9-C11-O12 10°; C9-C11-C13-S14 93°; C11-C13-S14-C15 64° | 2.17

## C#C[C@]1(C)CC[C@]2(O[C@@H](C)C(=O)[C@@]3(SC)C[C@@H](N)C3)CCO[C@@H]21

- 1: C6-C7-O8-C9 165°; C7-O8-C9-C10 137°; O8-C9-C11-O12 2°; C9-C11-C13-S14 -43°; C11-C13-S14-C15 -62° | 0.00
- 2: C6-C7-O8-C9 -55°; C7-O8-C9-C10 158°; O8-C9-C11-O12 -48°; C9-C11-C13-S14 72°; C11-C13-S14-C15 62° | 0.39
- 3: C6-C7-O8-C9 53°; C7-O8-C9-C10 117°; O8-C9-C11-O12 165°; C9-C11-C13-S14 86°; C11-C13-S14-C15 65° | 0.52
- 4: C6-C7-O8-C9 -61°; C7-O8-C9-C10 136°; O8-C9-C11-O12 2°; C9-C11-C13-S14 -43°; C11-C13-S14-C15 -63° | 0.73
- 5: C6-C7-O8-C9 -56°; C7-O8-C9-C10 158°; O8-C9-C11-O12 -48°; C9-C11-C13-S14 75°; C11-C13-S14-C15 61° | 0.84